A distorted molecule, computed positions (Å), relaxed positions (Å), forces (eV/Å, ±0.009) and work on the way back, half of force times distance (eV). Atoms in the order of the SMILES, hydrogens last

C=CC/C=C(/O)Cc1ccc(N)cc1:

29
positions, relaxed positions, forces, work
C -0.030 -3.125 -1.393 -0.055 -3.139 -1.396 0.366 -0.282 -2.215 0.001
C 0.928 -2.753 -2.302 0.888 -2.778 -2.264 -2.228 -0.289 4.467 0.133
C 2.087 -1.938 -1.985 2.092 -1.932 -1.942 1.129 1.431 1.546 0.040
C 2.252 -1.627 -0.480 2.246 -1.589 -0.494 -0.552 1.289 -0.643 0.031
C 1.890 -0.437 0.080 1.890 -0.435 0.072 0.721 -2.486 -0.798 0.001
O 2.152 -0.274 1.413 2.147 -0.247 1.407 -0.280 0.512 -0.069 0.008
C 1.232 0.687 -0.628 1.244 0.738 -0.613 0.857 1.827 0.326 0.054
C 0.010 1.158 0.110 -0.003 1.180 0.112 -0.030 0.213 0.071 0.003
C -1.139 0.395 0.086 -1.160 0.397 0.072 -1.620 -0.832 0.210 0.015
C -2.314 0.784 0.807 -2.300 0.768 0.765 1.702 -2.406 -2.477 0.083
C -2.284 1.917 1.519 -2.318 1.936 1.536 -2.312 2.225 2.506 0.082
N -3.479 2.317 2.231 -3.487 2.336 2.185 2.084 1.101 -1.233 0.030
C -1.165 2.736 1.563 -1.168 2.722 1.583 1.247 -0.818 -0.676 -0.003
C -0.006 2.334 0.862 -0.029 2.342 0.878 -0.422 0.938 0.711 0.014
H 0.010 -2.822 -0.376 -0.007 -2.837 -0.359 0.102 0.218 0.655 0.003
H -0.891 -3.758 -1.703 -0.890 -3.752 -1.706 0.811 0.560 0.210 0.002
H 0.837 -3.081 -3.243 0.808 -3.108 -3.295 -0.353 -1.168 -3.483 0.111
H 2.993 -2.460 -2.284 2.983 -2.469 -2.281 0.165 0.012 -0.317 -0.001
H 2.044 -0.989 -2.558 2.057 -1.031 -2.559 0.197 -0.542 0.204 0.013
H 2.680 -2.389 0.164 2.666 -2.345 0.159 -0.046 0.089 -0.091 0.003
H 1.549 0.412 1.720 1.540 0.423 1.737 0.073 0.004 0.255 0.002
H 0.994 0.497 -1.662 1.005 0.476 -1.641 -0.087 -0.491 -0.184 0.003
H 1.954 1.550 -0.664 1.957 1.567 -0.637 -0.491 -0.649 0.101 -0.005
H -1.157 -0.559 -0.486 -1.162 -0.514 -0.512 0.034 0.836 0.423 0.013
H -3.198 0.169 0.705 -3.190 0.153 0.710 -0.023 0.075 0.225 0.000
H -4.111 1.611 2.453 -4.108 1.583 2.424 -0.846 -1.240 0.338 0.011
H -3.334 2.963 2.986 -3.336 2.949 2.970 0.086 -0.036 0.049 0.000
H -1.168 3.620 2.169 -1.166 3.634 2.164 0.037 0.313 0.086 0.002
H 0.877 2.983 0.937 0.852 2.972 0.921 -0.320 -0.405 -0.194 0.008

Sum of the work: 0.655 eV. Energy above the relaxed shape: 0.647 eV